Calculated proton affinities (gas phase, 298.15 K, from a machine-learned potential, ±2 kJ/mol):

**CC(C)CC(C)OC(=O)CCc1ccccc1**

ion formed,atom,proton affinity (kJ/mol)
CC(C)CC(C)OC(=[OH+])CCc1ccccc1,O,871.6
CC(C)CC(C)[OH+]C(=O)CCc1ccccc1,O,813.7

**CC(C)CC(C)OC(=O)CN**

ion formed,atom,proton affinity (kJ/mol)
CC(C)CC(C)OC(=O)C[NH3+],N,917.7
CC(C)CC(C)OC(=[OH+])CN,O,890.8